Isomers (computed, gas phase, 298.15 K)

**C10H12N2O4 (±0.7 kcal/mol)**

| isomer | enthalpy above the lowest of these (kcal/mol) |
| --- | --- |
| N[C@H](Cc1ccccc1)C(=O)OC[N+](=O)[O-] | 78.4 |
| CC(=O)ON[C@H](C(=O)O)c1ccc(N)cc1 | 32.0 |
| CC(=O)O[C@H](Nc1ccc(N)cc1)C(=O)O | 2.2 |
| N[C@H](C(=O)OCCc1ccccc1)[N+](=O)[O-] | 76.5 |
| COC(=O)[C@H](Nc1ccc(N)cc1)C(=O)O | 8.1 |
| NC(=O)COC(=O)OCc1ccc(N)cc1 | 0.0 |

**C9H12NOP (±0.5 kcal/mol)**

| isomer | enthalpy above the lowest of these (kcal/mol) |
| --- | --- |
| CC(=O)C[P@H]c1ccc(N)cc1 | 4.5 |
| CP(C)[C@H](C#N)Cc1ccco1 | 21.5 |
| CC(=O)CC[P@H]c1ccncc1 | 13.7 |
| Nc1ccc([P@H]C[C@H]2CO2)cc1 | 35.0 |
| CC(=O)NC[P@H]c1ccccc1 | 0.0 |
| C=C/C=C(\CC#N)C(=O)P(C)C | 34.9 |

**C14H16O2 (±0.3 kcal/mol)**

| isomer | enthalpy above the lowest of these (kcal/mol) |
| --- | --- |
| C=C[C@@H](C[C@@H](C=C)C(=O)O)c1ccccc1 | 0.0 |
| C=C[C@H](C[C@@H](C=C)c1ccccc1)C(=O)O | 0.2 |

**C10H9F4N (±0.7 kcal/mol)**

| isomer | enthalpy above the lowest of these (kcal/mol) |
| --- | --- |
| FCC/N=C/c1ccc(C(F)(F)F)cc1 | 7.1 |
| FC[C@H]1N[C@@H]1c1ccc(C(F)(F)F)cc1 | 19.8 |
| C/N=C(\F)Cc1ccc(C(F)(F)F)cc1 | 0.0 |

**C6H8N2 (±0.4 kcal/mol)**

| isomer | enthalpy above the lowest of these (kcal/mol) |
| --- | --- |
| N#CCC(=N)C1CC1 | 25.6 |
| C=CCC(=N)CC#N | 19.8 |
| C[C@H](C#N)CCC#N | 0.0 |
| N#CC(=N)CC1CC1 | 29.8 |
| N#CCCC#CCN | 39.4 |

**C10H15F2N3OS (±0.3 kcal/mol)**

| isomer | enthalpy above the lowest of these (kcal/mol) |
| --- | --- |
| C[C@H](c1ncon1)[C@]1(C(F)F)CCSC[C@H]1N | 0.0 |
| C[C@H](c1ncon1)[C@]1(C(F)F)CCSC[C@@H]1N | 0.5 |
| C[C@H](c1ncon1)[C@@]1(C(F)F)CCSC[C@H]1N | 1.6 |
| C[C@H](c1ncon1)[C@@]1(C(F)F)CCSC[C@@H]1N | 1.1 |

**C18H28N4O (±0.3 kcal/mol)**

| isomer | enthalpy above the lowest of these (kcal/mol) |
| --- | --- |
| COCC(C)(C)[C@H]1CCC[C@H](/N=N/c2ccnnc2)[C@@H]2CC[C@@H]21 | 0.2 |
| COCC(C)(C)[C@H]1CCC[C@@H](/N=N/c2ccnnc2)[C@H]2CC[C@H]21 | 0.0 |
| COCC(C)(C)[C@H]1CCC[C@H](/N=N/c2ccnnc2)[C@@H]2CC[C@H]21 | 2.8 |

**C6H11NO2 (±0.19 kcal/mol)**

| isomer | enthalpy above the lowest of these (kcal/mol) |
| --- | --- |
| C=C/C(CCCO)=N/O | 0.0 |
| C=C/C(CCCO)=N\O | 1.6 |